Enthalpies of homolysis, calculated (gas phase, 298.15 K, ±0.6 kcal/mol)

N#Cc1ccc(C2CO2)cc1

bond  radicals formed              enthalpy of homolysis (kcal/mol)
C-C   [C]#N + [c]1ccc(C2CO2)cc1    134.0
C-C   N#Cc1cc[c]cc1 + [CH]1CO1     110.2
C-H   N#Cc1[c]cc(C2CO2)cc1 + [H]   114.5
C-H   N#Cc1c[c]c(C2CO2)cc1 + [H]   114.6
C-H   N#Cc1ccc([C]2CO2)cc1 + [H]   95.4
C-H   N#Cc1ccc(C2[CH]O2)cc1 + [H]  103.9

O=C(O)C(Cc1ccc(Cl)cc1)C(F)F

bond  radicals formed                       enthalpy of homolysis (kcal/mol)
C-O   O=[C]C(Cc1ccc(Cl)cc1)C(F)F + [OH]     110.5
C-C   O=[C]O + FC(F)[CH]Cc1ccc(Cl)cc1       91.7
C-C   O=C(O)[CH]C(F)F + [CH2]c1ccc(Cl)cc1   74.8
C-C   [CH2]C(C(=O)O)C(F)F + Clc1cc[c]cc1    105.0
C-Cl  O=C(O)C(Cc1cc[c]cc1)C(F)F + [Cl]      97.1
C-C   O=C(O)[CH]Cc1ccc(Cl)cc1 + F[CH]F      86.9
C-F   O=C(O)C([CH]F)Cc1ccc(Cl)cc1 + [F]     121.2
O-H   [O]C(=O)C(Cc1ccc(Cl)cc1)C(F)F + [H]   111.4
C-H   O=C(O)[C](Cc1ccc(Cl)cc1)C(F)F + [H]   94.4
C-H   O=C(O)C([CH]c1ccc(Cl)cc1)C(F)F + [H]  89.5
C-H   O=C(O)C(Cc1[c]cc(Cl)cc1)C(F)F + [H]   113.4
C-H   O=C(O)C(Cc1c[c]c(Cl)cc1)C(F)F + [H]   114.5
C-H   O=C(O)C(Cc1ccc(Cl)cc1)[C](F)F + [H]   102.7